## Effects of one substituent (computed, isolated molecules, 298.15 K, ±0.5 kcal/mol)

### Bond dissociation enthalpy

| substituent | molecule | product | bond dissociation enthalpy (kcal/mol) |
| --- | --- | --- | --- |
| H | CCC(C)C=[N+]=[N-] | [CH2]C(C=[N+]=[N-])CC + [H] | 101.8 |
| methoxy | COCCC(C)C=[N+]=[N-] | [CH2]C(C=[N+]=[N-])CCOC + [H] | 101.8 |
| trifluoromethyl | CC(C=[N+]=[N-])CCC(F)(F)F | [CH2]C(C=[N+]=[N-])CCC(F)(F)F + [H] | 101.9 |
| fluoro | CC(C=[N+]=[N-])CCF | [CH2]C(C=[N+]=[N-])CCF + [H] | 101.9 |
| tert-butyl | CC(C=[N+]=[N-])CCC(C)(C)C | [CH2]C(C=[N+]=[N-])CCC(C)(C)C + [H] | 101.9 |
| chloro | CC(C=[N+]=[N-])CCCl | [CH2]C(C=[N+]=[N-])CCCl + [H] | 101.9 |
| nitro | CC(C=[N+]=[N-])CC[N+](=O)[O-] | [CH2]C(C=[N+]=[N-])CC[N+](=O)[O-] + [H] | 102.4 |
| methylsulfonyl | CC(C=[N+]=[N-])CCS(C)(=O)=O | [CH2]C(C=[N+]=[N-])CCS(C)(=O)=O + [H] | 102.4 |

| substituent | molecule | product | bond dissociation enthalpy (kcal/mol) |
| --- | --- | --- | --- |
| amino | Nc1ccccc1F | Nc1ccc[c]c1F + [H] | 114.9 |
| methyl | Cc1ccccc1F | Cc1ccc[c]c1F + [H] | 115.0 |
| bromo | Fc1ccccc1Br | Fc1[c]cccc1Br + [H] | 115.1 |
| vinyl | C=Cc1ccccc1F | C=Cc1ccc[c]c1F + [H] | 115.2 |
| fluoro | Fc1ccccc1F | Fc1[c]cccc1F + [H] | 115.3 |
| acetyl | CC(=O)c1ccccc1F | CC(=O)c1ccc[c]c1F + [H] | 115.3 |
| methoxycarbonyl | COC(=O)c1ccccc1F | COC(=O)c1ccc[c]c1F + [H] | 115.4 |
| formyl | O=Cc1ccccc1F | O=Cc1ccc[c]c1F + [H] | 115.5 |
| methylsulfonyl | CS(=O)(=O)c1ccccc1F | CS(=O)(=O)c1ccc[c]c1F + [H] | 115.6 |
| nitro | O=[N+]([O-])c1ccccc1F | O=[N+]([O-])c1ccc[c]c1F + [H] | 115.7 |
| trifluoromethyl | Fc1ccccc1C(F)(F)F | Fc1[c]cccc1C(F)(F)F + [H] | 115.8 |
| cyano | N#Cc1ccccc1F | N#Cc1ccc[c]c1F + [H] | 115.9 |

### Deprotonation enthalpy

| substituent | molecule | product | deprotonation enthalpy (kcal/mol) |
| --- | --- | --- | --- |
| nitro | CC(=O)OCNC(=O)C[N+](=O)[O-] | CC(=O)OCNC(=O)[CH-][N+](=O)[O-] | 327.5 |
| 4-nitrophenyl | CC(=O)OCNC(=O)Cc1ccc([N+](=O)[O-])cc1 | CC(=O)OCNC(=O)[CH-]c1ccc([N+](=O)[O-])cc1 | 336.0 |
| trifluoromethyl | CC(=O)OCNC(=O)CC(F)(F)F | CC(=O)OCNC(=O)[CH-]C(F)(F)F | 350.9 |
| vinyl | C=CCC(=O)NCOC(C)=O | C=C[CH-]C(=O)NCOC(C)=O | 353.4 |
| propynyl | CC#CCC(=O)NCOC(C)=O | CC#C[CH-]C(=O)NCOC(C)=O | 355.1 |
| phenyl | CC(=O)OCNC(=O)Cc1ccccc1 | CC(=O)OCNC(=O)[CH-]c1ccccc1 | 356.6 |
| 4-methylphenyl | CC(=O)OCNC(=O)Cc1ccc(C)cc1 | CC(=O)OCNC(=O)[CH-]c1ccc(C)cc1 | 357.7 |
| benzyl | CC(=O)OCNC(=O)CCc1ccccc1 | CC(=O)OCNC(=O)[CH-]Cc1ccccc1 | 365.2 |
| hydroxy | CC(=O)OCNC(=O)CO | CC(=O)OCNC(=O)[CH-]O | 367.6 |
| dimethylamino | CC(=O)OCNC(=O)CN(C)C | CC(=O)OCNC(=O)[CH-]N(C)C | 368.9 |
| fluoro | CC(=O)OCNC(=O)CF | CC(=O)OCNC(=O)[CH-]F | 369.0 |
| H | CC(=O)NCOC(C)=O | [CH2-]C(=O)NCOC(C)=O | 369.6 |